**Electron affinities of radicals (calculated, isolated molecules, 298.15 K, machine-learned potential, ±2 kJ/mol)**

| radical | anion | electron affinity (kJ/mol) |
| --- | --- | --- |
| COP(C)(=O)OCB([O])O | COP(C)(=O)OCB([O-])O | 294 |